Enthalpies of isomers of C5H12O2Si (computed, gas phase, 298.15 K, ±0.8 kJ/mol)

isomer                        relative enthalpy (kJ/mol)
C=CC[C@@H](O)[C@@H](O)[SiH3]  0.0
C=CC[C@@H](O)[C@H](O)[SiH3]   0.5